## Enthalpies of isomers of C10H17NO (calculated, isolated molecules, 298.15 K, ±0.01 eV)

isomer: ΔH relative to the lowest isomer listed (eV)
C=CN1CCCC[C@H]2CCO[C@@H]21: 0.110
C=CN1CCCC[C@H]2CCO[C@H]21: 0.000